Reaction enthalpies from bond strengths, calculated (gas phase, 298.15 K, bond dissociation enthalpies in kcal/mol, ±0.4 kcal/mol)

CC=C(C)O + BrBr (bromine) → CC(O)=C(C)Br + Br (hydrogen bromide): ΔH -13.3 kcal/mol
  broken: C-H in CC=C(C)O 110.3, Br-Br in BrBr (bromine) 46.0
  formed: C-Br in CC(O)=C(C)Br 82.4, H-Br in Br (hydrogen bromide) 87.2